# Deprotonation enthalpies (calculated, isolated molecules, 298.15 K, from a machine-learned potential, ±0.5 kcal/mol)

## COC(=O)CC(O)CN

ion formed,atom,deprotonation enthalpy (kcal/mol)
COC(=O)[CH-]C(O)CN,C,361.6
COC(=O)CC([O-])CN,O,366.1

## COCC(CCO)Cc1ccccc1

ion formed,atom,deprotonation enthalpy (kcal/mol)
COCC(CC[O-])Cc1ccccc1,O,369.6

## CN(C)CNC(=O)C(N)C1CC1

ion formed,atom,deprotonation enthalpy (kcal/mol)
CN(C)C[N-]C(=O)C(N)C1CC1,N,353.6
CN(C)CNC(=O)C([NH-])C1CC1,N,371.2
CN(C)CNC(=O)[C-](N)C1CC1,C,371.7

## Cc1ccc(C=CO)cc1

ion formed,atom,deprotonation enthalpy (kcal/mol)
Cc1ccc(C=C[O-])cc1,O,342.9

## CSC1CC1=O

ion formed,atom,deprotonation enthalpy (kcal/mol)
CSC1[CH-]C1=O,C,356.5
CS[C-]1CC1=O,C,357.2

## COOCC(=O)CCN

ion formed,atom,deprotonation enthalpy (kcal/mol)
COOCC(=O)[CH-]CN,C,358.4
COOCC(=O)CC[NH-],N,383.1

## CC(=O)CC1C=C(C(C)(C)C)C1

ion formed,atom,deprotonation enthalpy (kcal/mol)
CC(=O)[CH-]C1C=C(C(C)(C)C)C1,C,364.5
[CH2-]C(=O)CC1C=C(C(C)(C)C)C1,C,366.5

## NNc1cccnc1Cl

ion formed,atom,deprotonation enthalpy (kcal/mol)
N[N-]c1cccnc1Cl,N,352.7
[NH-]Nc1cccnc1Cl,N,369.6

## CC(C)(C)CS(=O)(=O)NCF

ion formed,atom,deprotonation enthalpy (kcal/mol)
CC(C)(C)CS(=O)(=O)[N-]CF,N,337.1
CC(C)(C)[CH-]S(=O)(=O)NCF,C,363.7

## NC(=O)c1cccc(C(=O)OCCO)c1

ion formed,atom,deprotonation enthalpy (kcal/mol)
[NH-]C(=O)c1cccc(C(=O)OCCO)c1,N,347.2
NC(=O)c1cccc(C(=O)OCC[O-])c1,O,352.0